Calculated conformers (isolated molecules, atoms numbered as in the SMILES, hydrogens last, machine-learned potential, ±0.4 kJ/mol)

O=S(=O)(c1nncs1)c1ccc(/C=C\c2ccsc2)cc1CCO

conformer: shape | relative energy (kJ/mol)
- 1: O1-S2-C4-N5 -169°; O1-S2-C9-C10 -7°; C11-C12-C13-C14 135°; C13-C14-C15-C16 -29°; C20-C21-C22-C23 73°; hydrogen bond O24-H···O3 2.04 Å | 0.0
- 2: O1-S2-C4-N5 -68°; O1-S2-C9-C10 4°; C11-C12-C13-C14 124°; C13-C14-C15-C16 136°; C20-C21-C22-C23 62° | 7.3
- 3: O1-S2-C4-N5 110°; O1-S2-C9-C10 -6°; C11-C12-C13-C14 -136°; C13-C14-C15-C16 -149°; C20-C21-C22-C23 78°; hydrogen bond O24-H···O3 2.00 Å | 10.2
- 4: O1-S2-C4-N5 -173°; O1-S2-C9-C10 -11°; C11-C12-C13-C14 -142°; C13-C14-C15-C16 31°; C20-C21-C22-C23 87° | 11.0
- 5: O1-S2-C4-N5 -170°; O1-S2-C9-C10 -10°; C11-C12-C13-C14 38°; C13-C14-C15-C16 32°; C20-C21-C22-C23 86° | 11.6

O=S(=O)(c1nnn[nH]1)[C@@H]1CC[C@@H](S(=O)(=O)c2nccn2CO)NC1

- 1: O1-S2-C4-N5 178°; O1-S2-C9-C10 173°; C11-C12-S13-O14 45°; C12-S13-C16-N17 74°; C19-N20-C21-O22 107°; hydrogen bond O22-H···O15 2.02 Å | 0.0
- 2: O1-S2-C4-N5 -173°; O1-S2-C9-C10 179°; C11-C12-S13-O14 39°; C12-S13-C16-N17 70°; C19-N20-C21-O22 109°; S2 on C9 equatorial; S13 on C12 equatorial; hydrogen bond O22-H···O15 2.02 Å | 1.0
- 3: O1-S2-C4-N5 65°; O1-S2-C9-C10 -175°; C11-C12-S13-O14 174°; C12-S13-C16-N17 7°; C19-N20-C21-O22 -91°; S2 on C9 axial; S13 on C12 axial; hydrogen bond O22-H···O14 2.03 Å | 3.7
- 4: O1-S2-C4-N5 -57°; O1-S2-C9-C10 47°; C11-C12-S13-O14 64°; C12-S13-C16-N17 84°; C19-N20-C21-O22 101°; S2 on C9 equatorial; S13 on C12 equatorial; hydrogen bond O22-H···O15 2.01 Å | 7.7
- 5: O1-S2-C4-N5 165°; O1-S2-C9-C10 75°; C11-C12-S13-O14 72°; C12-S13-C16-N17 -64°; C19-N20-C21-O22 -112°; hydrogen bond O22-H···O15 2.04 Å; hydrogen bond N23-H···N17 2.22 Å | 10.3